Computed conformers (isolated molecules, atoms numbered as in the SMILES, hydrogens last, ±0.4 kJ/mol)

C[Si](C)(C)/C=C/C=C\c1ccc(Cl)cc1:

| conformer | shape | ΔE (kJ/mol) |
| --- | --- | --- |
| 1 | C1-Si2-C5-C6 -2°; C5-C6-C7-C8 -175°; C7-C8-C9-C10 -143° | 0.0 |
| 2 | C1-Si2-C5-C6 2°; C5-C6-C7-C8 -174°; C7-C8-C9-C10 -142° | 0.0 |
| 3 | C1-Si2-C5-C6 125°; C5-C6-C7-C8 -172°; C7-C8-C9-C10 39° | 0.1 |

C[Si](C)(C)/C=C\C=C/c1ccc(Cl)cc1:

| conformer | shape | ΔE (kJ/mol) |
| --- | --- | --- |
| 1 | C1-Si2-C5-C6 -63°; C5-C6-C7-C8 -174°; C7-C8-C9-C10 -141° | 0.0 |
| 2 | C1-Si2-C5-C6 -11°; C5-C6-C7-C8 169°; C7-C8-C9-C10 -37° | 2.4 |
| 3 | C1-Si2-C5-C6 -138°; C5-C6-C7-C8 -63°; C7-C8-C9-C10 146° | 10.6 |

C[Si](C)(C)/C=C\C=C\c1ccc(Cl)cc1:

| conformer | shape | ΔE (kJ/mol) |
| --- | --- | --- |
| 1 | C1-Si2-C5-C6 -60°; C5-C6-C7-C8 180°; C7-C8-C9-C10 -4° | 0.0 |
| 2 | C1-Si2-C5-C6 -21°; C5-C6-C7-C8 180°; C7-C8-C9-C10 -173° | 1.9 |
| 3 | C1-Si2-C5-C6 149°; C5-C6-C7-C8 40°; C7-C8-C9-C10 -10° | 16.0 |

C=C(C)[C@H](CO)OP(=O)(O)O:

| conformer | shape | ΔE (kJ/mol) |
| --- | --- | --- |
| 1 | C1-C2-C4-C5 -2°; C2-C4-C5-O6 -175°; C4-C5-O6-H20 -49°; C2-C4-O7-P8 -157°; C4-O7-P8-O9 22°; hydrogen bond O10-H···O6 2.03 Å | 0.0 |
| 2 | C1-C2-C4-C5 -113°; C2-C4-C5-O6 165°; C4-C5-O6-H20 75°; C2-C4-O7-P8 -166°; C4-O7-P8-O9 -72°; hydrogen bond O6-H···O9 1.91 Å | 1.2 |
| 3 | C1-C2-C4-C5 -117°; C2-C4-C5-O6 164°; C4-C5-O6-H20 73°; C2-C4-O7-P8 -166°; C4-O7-P8-O9 -68°; hydrogen bond O6-H···O9 1.89 Å | 3.4 |
| 4 | C1-C2-C4-C5 -116°; C2-C4-C5-O6 173°; C4-C5-O6-H20 159°; C2-C4-O7-P8 -127°; C4-O7-P8-O9 179°; hydrogen bond O11-H···O6 1.78 Å | 6.0 |
| 5 | C1-C2-C4-C5 1°; C2-C4-C5-O6 165°; C4-C5-O6-H20 72°; C2-C4-O7-P8 -161°; C4-O7-P8-O9 -69°; hydrogen bond O6-H···O9 1.89 Å | 9.2 |

CP(C)c1c(NN)csc1Cc1ccccc1:

| conformer | shape | ΔE (kJ/mol) |
| --- | --- | --- |
| 1 | C1-P2-C4-C5 -97°; C4-C5-N6-N7 -162°; C5-N6-N7-H25 35°; S9-C10-C11-C12 108°; C10-C11-C12-C13 -34° | 0.0 |
| 2 | C1-P2-C4-C5 -67°; C4-C5-N6-N7 -167°; C5-N6-N7-H25 -82°; S9-C10-C11-C12 104°; C10-C11-C12-C13 -53° | 0.9 |
| 3 | C1-P2-C4-C5 -62°; C4-C5-N6-N7 -167°; C5-N6-N7-H25 -82°; S9-C10-C11-C12 96°; C10-C11-C12-C13 114° | 1.6 |
| 4 | C1-P2-C4-C5 142°; C4-C5-N6-N7 -161°; C5-N6-N7-H25 -83°; S9-C10-C11-C12 -91°; C10-C11-C12-C13 -168° | 3.3 |

CS(=O)(=O)c1ccc(F)cn1:

| conformer | shape | ΔE (kJ/mol) |
| --- | --- | --- |
| 1 | C1-S2-C5-C6 -134° | 0.0 |
| 2 | C1-S2-C5-C6 -180° | 3.7 |